Effects of one substituent (computed, isolated molecules, 298.15 K, from a machine-learned potential, ±0.4 kcal/mol)

Bond dissociation enthalpy:

substituent: molecule, product, bond dissociation enthalpy (kcal/mol)
- nitro: CC(CN)[N+](=O)[O-], CC([CH]N)[N+](=O)[O-] + [H], 90.1
- chloro: CC(Cl)CN, CC(Cl)[CH]N + [H], 90.1
- acetoxy: CC(=O)OC(C)CN, CC(=O)OC(C)[CH]N + [H], 90.4
- phenyl: CC(CN)c1ccccc1, CC([CH]N)c1ccccc1 + [H], 91.6
- 4-aminophenyl: CC(CN)c1ccc(N)cc1, CC([CH]N)c1ccc(N)cc1 + [H], 91.6
- acetyl: CC(=O)C(C)CN, CC(=O)C(C)[CH]N + [H], 92.1
- methyl: CC(C)CN, CC(C)[CH]N + [H], 92.3
- fluoromethyl: CC(CN)CF, CC([CH]N)CF + [H], 92.5
- cyanomethyl: CC(CN)CC#N, CC([CH]N)CC#N + [H], 92.6
- ethynyl: C#CC(C)CN, C#CC(C)[CH]N + [H], 92.7
- 4-fluorophenyl: CC(CN)c1ccc(F)cc1, CC([CH]N)c1ccc(F)cc1 + [H], 93.1
- dihydroxyboryl: CC(CN)B(O)O, CC([CH]N)B(O)O + [H], 93.6

substituent: molecule, product, bond dissociation enthalpy (kcal/mol)
- tert-butyl: CC(C)(C)CC(O)C(=O)O, CC(C)(C)C[CH]C(=O)O + [OH], 87.4
- H: CC(O)C(=O)O, C[CH]C(=O)O + [OH], 89.0
- mercapto: O=C(O)C(O)CS, O=C(O)[CH]CS + [OH], 89.7
- carboxymethyl: O=C(O)CCC(O)C(=O)O, O=C(O)[CH]CCC(=O)O + [OH], 90.1
- 2-furyl: O=C(O)C(O)Cc1ccco1, O=C(O)[CH]Cc1ccco1 + [OH], 90.6
- acetyl: CC(=O)CC(O)C(=O)O, CC(=O)C[CH]C(=O)O + [OH], 91.2

Proton affinity:

substituent: molecule, product, proton affinity (kcal/mol)
- fluoro: N#CC1CN(F)CCO1, N#CC1C[NH+](F)CCO1, 194.6
- ethynyl: C#CN1CCOC(C#N)C1, C#C[NH+]1CCOC(C#N)C1, 200.8
- chloro: N#CC1CN(Cl)CCO1, N#CC1C[NH+](Cl)CCO1, 202.4
- mercapto: N#CC1CN(S)CCO1, N#CC1C[NH+](S)CCO1, 204.4
- hydroxy: N#CC1CN(O)CCO1, N#CC1C[NH+](O)CCO1, 205.5
- methoxy: CON1CCOC(C#N)C1, CO[NH+]1CCOC(C#N)C1, 209.7
- amino: N#CC1CN(N)CCO1, N#CC1C[NH+](N)CCO1, 212.8
- acetamido: CC(=O)NN1CCOC(C#N)C1, CC(=O)N[NH+]1CCOC(C#N)C1, 213.0
- hydroxymethyl: N#CC1CN(CO)CCO1, N#CC1C[NH+](CO)CCO1, 215.5
- ethyl: CCN1CCOC(C#N)C1, CC[NH+]1CCOC(C#N)C1, 220.9
- aminomethyl: N#CC1CN(CN)CCO1, N#CC1C[NH+](CN)CCO1, 222.5
- benzyl: N#CC1CN(Cc2ccccc2)CCO1, N#CC1C[NH+](Cc2ccccc2)CCO1, 222.7